Enthalpies of homolysis (calculated, gas phase, 298.15 K, from a machine-learned potential, ±0.5 kcal/mol):

NNCOc1cnc[nH]1

bond  radicals formed           enthalpy of homolysis (kcal/mol)
N-N   [NH2] + [NH]COc1cnc[nH]1  67.5
C-N   [NH]N + [CH2]Oc1cnc[nH]1  71.9
C-O   [CH2]NN + [O]c1cnc[nH]1   49.0
C-O   NNC[O] + [c]1cnc[nH]1     106.9
N-H   [NH]NCOc1cnc[nH]1 + [H]   82.1
N-H   N[N]COc1cnc[nH]1 + [H]    83.4
C-H   NN[CH]Oc1cnc[nH]1 + [H]   96.7
C-H   NNCOc1[c]nc[nH]1 + [H]    117.6
C-H   NNCOc1cn[c][nH]1 + [H]    115.5
N-H   NNCOC1=CN=C[N]1 + [H]     81.2

N#CCNS(=O)(=O)CC=O

bond  radicals formed               enthalpy of homolysis (kcal/mol)
C-C   [C]#N + [CH2]NS(=O)(=O)CC=O   112.8
C-N   [CH2]C#N + [NH]S(=O)(=O)CC=O  80.0
N-S   N#CC[NH] + O=CC[S](=O)=O      77.1
C-S   N#CCN[S](=O)=O + [CH2]C=O     67.3
C-C   [CH2]S(=O)(=O)NCC#N + [CH]=O  84.1
C-H   N#C[CH]NS(=O)(=O)CC=O + [H]   88.8
N-H   N#CC[N]S(=O)(=O)CC=O + [H]    105.7
C-H   N#CCNS(=O)(=O)[CH]C=O + [H]   96.0
C-H   N#CCNS(=O)(=O)C[C]=O + [H]    90.8